Isomers (calculated, isolated molecules, 298.15 K):

C9H20O (±1.9 kJ/mol):

isomer: ΔH relative to the lowest isomer listed (kJ/mol)
- COCC[C@H](C)C(C)(C)C: 59.8
- C[C@H](CO)CCC(C)(C)C: 11.4
- CC(C)[C@H](O)CC(C)(C)C: 0.0
- CO[C@H](C)CCC(C)(C)C: 41.5

C7H14N2O2 (±0.9 kJ/mol):

- CN(C)/C=N\C(=O)CCCO: 22.5
- CN(C)/C=N/C(=O)CCCO: 0.0

C11H12F3NOS (±1.1 kJ/mol):

- C/N=C(/Cc1ccc(C(F)(F)F)cc1)[S@](C)=O: 0.5
- C/N=C(\Cc1ccc(C(F)(F)F)cc1)[S@](C)=O: 0.0

C14H15F3O (±1.2 kJ/mol):

- FC(F)(F)O[C@H]1C=CCC[C@H]1Cc1ccccc1: 2.6
- FC(F)(F)O[C@H]1C=CCC[C@@H]1Cc1ccccc1: 0.0

C9H14FN2OP (±3 kJ/mol):

- C=Cn1c(COC)cnc1[P@](C)CF: 47.6
- CN(CO)C[P@](CF)c1ccccn1: 0.0

C5H9FO2 (±1.5 kJ/mol):

- CC(=O)O[C@H](C)CF: 29.6
- CO[C@H]1CO[C@H](F)C1: 127.9
- CO[C@H](F)CC(C)=O: 87.1
- CC(=O)C[C@H](F)CO: 73.0
- COC/C=C/OCF: 216.9
- CC[C@H](O)C(=O)CF: 92.5
- C[C@H](CF)CC(=O)O: 0.0
- OC[C@H]1C[C@H](F)CO1: 109.0

C4H3FN4 (±1.7 kJ/mol):

- C#CCn1nnc(F)n1: 97.4
- C#CNc1n[nH]c(F)n1: 0.0

C10H10N2O3 (±1 kJ/mol):

- NC(=O)/C=C\C(=O)OCc1ccncc1: 9.0
- NC(=O)/C=C/C(=O)OCc1ccncc1: 0.0